Calculated enthalpies of isomers (gas phase, 298.15 K):

C11H14N4O2S (±0.3 kcal/mol):

isomer: ΔH relative to the lowest isomer listed (kcal/mol)
CC[C@H]1CO[C@H](/C=C/n2nc(O)nc2SC#N)C1: 0.0
CC[C@H]1CO[C@@H](/C=C/n2nc(O)nc2SC#N)C1: 1.3
CC[C@H]1CO[C@@H](/C=C\n2nc(O)nc2SC#N)C1: 3.6
CC[C@H]1CO[C@H](/C=C\n2nc(O)nc2SC#N)C1: 3.8

C14H18O (±0.2 kcal/mol):

C=C(C)[C@H]1CC[C@H](Oc2ccccc2)C1: 0.0
C=C(C)[C@H]1CC[C@@H](Oc2ccccc2)C1: 0.3

C7H14N2O (±0.5 kcal/mol):

C=CCN(C)C(=O)CCN: 0.0
C=C[C@H](N/C=C\O)N(C)C: 28.7
CC#C[C@](N)(O)CN(C)C: 35.1

C6H10OS (±0.18 kcal/mol):

C1OC[C@H]2CC[C@H]2S1: 0.0
C1OC[C@H]2CC[C@@H]2S1: 6.2

C14H21NOS2 (±0.3 kcal/mol):

CCc1cc(O[C@]23CSCC[C@@H]2CCCN3)cs1: 0.0
CCc1cc(O[C@]23CSCC[C@H]2CCCN3)cs1: 5.8

C16H16O (±0.7 kcal/mol):

Cc1ccc(Cc2ccccc2C=O)cc1C: 0.0
OCc1cccc(/C=C/Cc2ccccc2)c1: 16.2
CCOc1ccccc1/C=C/c1ccccc1: 16.9
C=Cc1cccc(OCCc2ccccc2)c1: 21.6
c1ccc(-c2cccc(OCC3CC3)c2)cc1: 28.1
CC#C[C@@H]1C=C[C@H](c2ccc(OC)cc2)C=C1: 70.2

C13H10BrF3 (±0.3 kcal/mol):

FC(F)(F)c1ccc(/C=C/C=C/C=C\Br)cc1: 0.0
FC(F)(F)c1ccc(/C=C/C=C/C=C/Br)cc1: 0.6
FC(F)(F)c1ccc(/C=C/C=C\C=C/Br)cc1: 1.7
FC(F)(F)c1ccc(/C=C/C=C\C=C\Br)cc1: 2.0

C10H18OS (±0.2 kcal/mol):

C=C[C@H]1CC[C@@H](SC)[C@@H](CO)C1: 0.0
C=C[C@H]1CC[C@H](SC)[C@@H](CO)C1: 0.1
C=C[C@H]1CC[C@H](SC)[C@H](CO)C1: 1.0
C=C[C@H]1CC[C@@H](SC)[C@H](CO)C1: 2.2